Geometry (computed, isolated molecules, Å, at the energy minimum)

C=C[C@H]1[C@H](Cl)C[C@@]1(OC)[C@H](C)N(N)[C@H](CF)CC(F)(F)F, C13H21ClF4N2O

42
C13H21ClF4N2O
C 1.399 -1.855 -2.526
H 1.652 -1.317 -3.437
H 2.854 0.376 2.289
H 1.345 1.072 -2.776
C -1.035 0.500 2.234
H 2.189 -2.586 -2.354
H -3.434 1.648 2.924
H 0.564 1.669 -0.147
Cl -2.901 -1.423 3.101
C -0.161 0.020 1.020
C -2.107 -0.500 1.803
H 1.121 -1.532 -0.443
F -0.825 -1.897 -3.354
H 1.374 0.988 3.044
F -0.366 -3.193 -1.692
H 2.656 0.522 -0.393
C -1.375 1.917 2.556
H 3.393 -1.064 -0.703
C -1.515 1.453 -0.599
C -0.154 0.846 -0.277
H -1.377 -1.568 -0.031
F 3.246 0.178 -2.279
C 0.142 -2.637 -2.800
O 1.166 -0.309 1.429
H -0.554 2.627 2.552
C 1.848 0.737 2.093
H -0.046 0.440 -3.379
H -2.900 -0.049 1.216
H 1.909 1.644 1.485
H -1.432 2.024 -1.518
H -2.247 0.662 -0.763
C -1.064 -1.236 0.954
C 2.703 -0.312 -1.085
H -2.781 3.360 3.163
H -0.529 0.054 3.096
N 0.220 0.024 -1.452
F 0.395 -3.638 -3.657
H -0.606 -2.053 1.508
C -2.594 2.330 2.897
C 1.323 -0.922 -1.319
N 0.367 0.895 -2.577
H -1.863 2.109 0.192

Rotational constants (GHz): 0.403, 0.185, 0.156

C(=N/c1ccccc1)/[C@]12CCN[C@H]1NCSC2, C13H17N3S

34
C13H17N3S
H 3.429 0.907 -0.592
C -2.453 -1.334 -0.020
N 2.284 1.038 1.812
H -2.533 -4.017 -2.096
N 2.114 2.429 -0.110
H 1.767 -0.790 0.112
C 0.913 -0.312 -0.369
C -0.937 1.414 0.109
H -0.989 2.468 0.392
C 0.317 0.715 0.596
S 1.484 0.442 -1.909
H 2.899 1.652 2.324
H 1.956 -0.815 2.754
C 2.689 1.533 -1.086
H 0.193 -1.083 -0.627
C -2.079 -0.352 -0.936
H 3.175 2.113 -1.866
C 0.105 0.071 1.981
C -2.068 -2.003 -2.689
H 1.516 3.104 -0.570
C -2.413 -2.993 -1.773
H -1.917 -2.258 -3.729
H -1.647 0.090 -2.985
C 1.380 1.785 0.960
H -0.256 -0.952 1.891
N -1.948 0.992 -0.534
H 1.369 0.561 3.684
C -1.917 -0.684 -2.281
H -2.898 -3.408 0.277
H 0.857 2.594 1.493
C 1.481 0.163 2.674
C -2.615 -2.650 -0.440
H -2.616 -1.061 1.014
H -0.641 0.638 2.540

Rotational constants (GHz): 0.781, 0.330, 0.281

C(=N/c1ccccc1)/[C@]12CCN[C@@H]1NCSC2, C13H17N3S

34
C13H17N3S
N 1.198 -2.913 0.029
N 0.366 -2.348 -2.158
C 1.978 -2.423 1.144
H 0.656 -1.078 -3.858
H 2.142 -1.617 -1.228
C -1.172 2.512 2.810
H 0.875 -3.046 -2.680
C -1.392 1.235 2.315
N -1.896 -0.250 0.472
C 0.334 0.047 -2.015
C -1.041 -0.932 -0.176
H -0.403 0.840 -2.106
C 1.101 -1.903 -0.996
H 2.216 0.310 0.009
H -0.997 -1.170 -3.255
C -1.222 3.619 1.966
C 0.050 -1.145 -2.954
C 0.376 -0.594 -0.617
H 1.997 -3.162 1.941
C 1.222 0.128 0.424
H 2.998 -2.255 0.800
H -1.388 -1.906 -0.516
C -1.507 3.435 0.618
H 1.316 0.474 -2.228
H -0.964 2.645 3.863
H -1.956 2.014 -0.935
H 0.806 1.082 0.734
H 0.271 -3.195 0.329
H -1.057 4.612 2.358
C -1.717 2.157 0.110
H -1.569 4.287 -0.044
S 1.372 -0.881 1.928
C -1.635 1.049 0.952
H -1.356 0.371 2.963

Rotational constants (GHz): 0.759, 0.344, 0.273

C(=N\c1ccccc1)/[C@]12CCN[C@H]1NCSC2, C13H17N3S

34
C13H17N3S
H -1.850 -4.359 0.452
C 0.781 3.168 -3.824
C 0.408 1.881 -1.376
C -1.331 -3.421 0.273
C -0.017 0.152 2.434
N 0.265 1.262 -0.113
H -1.251 2.615 -4.240
S -2.630 -2.100 0.071
H 0.855 -1.989 0.223
H -0.799 -3.485 -0.675
H -1.587 1.485 -2.067
H -0.069 1.227 2.283
H 0.925 3.668 -4.770
N -0.390 -3.180 1.322
H 1.808 -0.212 3.585
C -0.440 2.573 -3.526
H 2.760 3.598 -3.109
C 0.333 -1.932 1.190
H 2.092 -2.289 2.184
C 1.622 2.503 -1.664
C -0.630 1.930 -2.308
H -0.652 -0.377 -0.980
H -2.197 -1.412 2.335
H -2.640 -0.080 1.280
H -0.802 -3.240 2.244
C -2.022 -0.975 1.352
N 1.227 -1.787 2.321
C 1.404 -0.362 2.586
H 2.406 2.482 -0.920
C -0.538 -0.619 1.215
C -0.310 0.128 -0.070
H -0.597 -0.121 3.317
C 1.811 3.129 -2.888
H 2.058 0.137 1.863

Rotational constants (GHz): 0.752, 0.250, 0.209

C#CCC(=C)CO/C=C\[Si](C)(C)C, C11H18OSi

31
C11H18OSi
H -1.436 1.282 -0.496
H -3.643 -1.094 -1.843
C 1.934 -0.137 -1.516
O 0.632 -0.555 -1.110
H -3.474 -2.718 1.375
H -4.419 -1.240 1.202
C 2.600 0.732 -0.488
C 1.757 1.884 -0.000
H 4.333 1.124 0.644
C -2.141 0.886 0.235
C 0.618 -1.400 -0.040
H 1.426 2.472 -0.862
H -1.841 1.237 1.224
C 3.839 0.480 -0.069
C 2.976 3.480 1.749
H -3.148 -1.335 2.419
H 2.557 -1.006 -1.738
Si -2.186 -0.981 0.160
H 4.384 -0.375 -0.447
H -3.125 1.305 0.015
H 1.768 0.418 -2.439
H -2.750 -2.601 -1.629
C -0.519 -1.689 0.599
C 2.422 2.761 0.957
H 3.454 4.120 2.449
H -1.934 -1.182 -2.286
H 0.845 1.484 0.450
H -0.415 -2.399 1.412
H 1.587 -1.811 0.228
C -3.420 -1.628 1.405
C -2.677 -1.515 -1.561

Rotational constants (GHz): 1.154, 0.342, 0.302

C=C(F)C[P@](C)c1cc(C(N)=O)ccc1NC(C)=O, C13H16FN2O2P

35
C13H16FN2O2P
H -3.064 -2.072 0.117
C 1.065 -0.133 0.036
C -0.070 3.870 1.072
C 0.370 2.497 0.685
H 2.172 -3.907 -0.423
H -2.732 -0.365 -0.246
O 2.624 -1.222 -2.157
C -1.312 -0.990 -2.429
H -0.776 -1.394 -3.273
H -1.604 0.048 -2.433
N 0.839 4.872 0.891
H 2.083 3.041 -0.507
H 1.817 4.662 0.825
N 1.411 -1.463 -0.235
C -0.406 1.430 1.130
H 1.233 -3.782 -1.911
F -1.221 -3.046 -1.372
H 3.002 -3.743 -1.989
C -2.281 -1.349 -0.122
C -2.242 -0.571 2.567
H -1.277 1.669 1.724
C 1.485 2.233 -0.108
H 0.581 5.768 1.264
C -1.604 -1.744 -1.380
C -0.087 0.114 0.815
H 2.694 0.729 -1.051
C 2.106 -1.938 -1.323
H -2.942 -1.346 2.880
C 2.137 -3.443 -1.407
O -1.188 4.089 1.502
H -1.672 -0.258 3.440
H -2.807 0.277 2.182
H 0.943 -2.156 0.330
P -1.114 -1.310 1.333
C 1.838 0.931 -0.430

Rotational constants (GHz): 0.491, 0.249, 0.194